**Isomers, computed (gas phase, 298.15 K)**

**C7H12O3S (±0.2 kcal/mol)**

| isomer | relative enthalpy (kcal/mol) |
| --- | --- |
| C[S@@](=O)CC(=O)/C=C\CCO | 2.9 |
| C[S@@](=O)CC(=O)/C=C/CCO | 0.0 |

**C9H15ClO2 (±0.5 kcal/mol)**

| isomer | relative enthalpy (kcal/mol) |
| --- | --- |
| COC(=O)[C@@H](Cl)CCC1CCC1 | 31.1 |
| C=CCCC(=O)O[C@@H](C)CCCl | 19.2 |
| C=C[C@@H](Cl)OC(=O)CC(C)(C)C | 19.4 |
| COC(=O)[C@@H]1CC[C@@H](C)[C@@H](Cl)C1 | 0.0 |
| CC(C)(C)C(=O)CCC(=O)CCl | 13.8 |
| COC(=O)[C@H]1CC[C@H](CCl)CC1 | 3.1 |